# Calculated enthalpies of homolysis (isolated molecules, 298.15 K, machine-learned potential, ±0.5 kcal/mol)

## COc1ccc(Cc2ccccc2)o1

{"bond": "C-H", "radicals_formed": "COc1[c]cc(Cc2ccccc2)o1 + hydrogen atom ([H])", "enthalpy_of_homolysis_kcal_per_mol": 120.7}
{"bond": "C-H", "radicals_formed": "COc1c[c]c(Cc2ccccc2)o1 + hydrogen atom ([H])", "enthalpy_of_homolysis_kcal_per_mol": 120.0}
{"bond": "C-H", "radicals_formed": "COc1ccc(Cc2[c]cccc2)o1 + hydrogen atom ([H])", "enthalpy_of_homolysis_kcal_per_mol": 112.9}
{"bond": "C-H", "radicals_formed": "COc1ccc(Cc2cc[c]cc2)o1 + hydrogen atom ([H])", "enthalpy_of_homolysis_kcal_per_mol": 112.8}
{"bond": "C-H", "radicals_formed": "COc1ccc(Cc2c[c]ccc2)o1 + hydrogen atom ([H])", "enthalpy_of_homolysis_kcal_per_mol": 112.6}
{"bond": "C-O", "radicals_formed": "methoxy radical (C[O]) + [c]1ccc(Cc2ccccc2)o1", "enthalpy_of_homolysis_kcal_per_mol": 108.6}
{"bond": "C-C", "radicals_formed": "COc1cc[c]o1 + benzyl radical ([CH2]c1ccccc1)", "enthalpy_of_homolysis_kcal_per_mol": 100.8}
{"bond": "C-H", "radicals_formed": "[CH2]Oc1ccc(Cc2ccccc2)o1 + hydrogen atom ([H])", "enthalpy_of_homolysis_kcal_per_mol": 98.9}
{"bond": "C-C", "radicals_formed": "[CH2]c1ccc(OC)o1 + phenyl radical ([c]1ccccc1)", "enthalpy_of_homolysis_kcal_per_mol": 86.3}
{"bond": "C-H", "radicals_formed": "COc1ccc([CH]c2ccccc2)o1 + hydrogen atom ([H])", "enthalpy_of_homolysis_kcal_per_mol": 78.7}
{"bond": "C-O", "radicals_formed": "methyl radical ([CH3]) + [O]c1ccc(Cc2ccccc2)o1", "enthalpy_of_homolysis_kcal_per_mol": 43.1}

## COc1ccc(Cl)o1

{"bond": "C-H", "radicals_formed": "COc1[c]cc(Cl)o1 + hydrogen atom ([H])", "enthalpy_of_homolysis_kcal_per_mol": 120.9}
{"bond": "C-H", "radicals_formed": "COc1c[c]c(Cl)o1 + hydrogen atom ([H])", "enthalpy_of_homolysis_kcal_per_mol": 120.8}
{"bond": "C-O", "radicals_formed": "methoxy radical (C[O]) + Clc1cc[c]o1", "enthalpy_of_homolysis_kcal_per_mol": 109.2}
{"bond": "C-Cl", "radicals_formed": "COc1cc[c]o1 + chlorine atom ([Cl])", "enthalpy_of_homolysis_kcal_per_mol": 101.6}
{"bond": "C-H", "radicals_formed": "[CH2]Oc1ccc(Cl)o1 + hydrogen atom ([H])", "enthalpy_of_homolysis_kcal_per_mol": 99.2}
{"bond": "C-O", "radicals_formed": "methyl radical ([CH3]) + [O]c1ccc(Cl)o1", "enthalpy_of_homolysis_kcal_per_mol": 43.7}

## COc1ccc(OC(C)=O)o1

{"bond": "C-H", "radicals_formed": "COc1c[c]c(OC(C)=O)o1 + hydrogen atom ([H])", "enthalpy_of_homolysis_kcal_per_mol": 120.9}
{"bond": "C-H", "radicals_formed": "COc1[c]cc(OC(C)=O)o1 + hydrogen atom ([H])", "enthalpy_of_homolysis_kcal_per_mol": 120.8}
{"bond": "C-O", "radicals_formed": "methoxy radical (C[O]) + CC(=O)Oc1cc[c]o1", "enthalpy_of_homolysis_kcal_per_mol": 109.0}
{"bond": "C-O", "radicals_formed": "COc1cc[c]o1 + CC([O])=O", "enthalpy_of_homolysis_kcal_per_mol": 106.1}
{"bond": "C-H", "radicals_formed": "[CH2]Oc1ccc(OC(C)=O)o1 + hydrogen atom ([H])", "enthalpy_of_homolysis_kcal_per_mol": 99.0}
{"bond": "C-H", "radicals_formed": "[CH2]C(=O)Oc1ccc(OC)o1 + hydrogen atom ([H])", "enthalpy_of_homolysis_kcal_per_mol": 97.8}
{"bond": "C-C", "radicals_formed": "COc1ccc(O[C]=O)o1 + methyl radical ([CH3])", "enthalpy_of_homolysis_kcal_per_mol": 95.5}
{"bond": "C-O", "radicals_formed": "COc1ccc([O])o1 + acetyl radical (C[C]=O)", "enthalpy_of_homolysis_kcal_per_mol": 49.4}
{"bond": "C-O", "radicals_formed": "methyl radical ([CH3]) + CC(=O)Oc1ccc([O])o1", "enthalpy_of_homolysis_kcal_per_mol": 42.0}

## COc1ccc(S(C)(=O)=O)o1

{"bond": "C-H", "radicals_formed": "COc1c[c]c(S(C)(=O)=O)o1 + hydrogen atom ([H])", "enthalpy_of_homolysis_kcal_per_mol": 121.3}
{"bond": "C-H", "radicals_formed": "COc1[c]cc(S(C)(=O)=O)o1 + hydrogen atom ([H])", "enthalpy_of_homolysis_kcal_per_mol": 121.1}
{"bond": "C-O", "radicals_formed": "methoxy radical (C[O]) + CS(=O)(=O)c1cc[c]o1", "enthalpy_of_homolysis_kcal_per_mol": 110.5}
{"bond": "C-H", "radicals_formed": "[CH2]S(=O)(=O)c1ccc(OC)o1 + hydrogen atom ([H])", "enthalpy_of_homolysis_kcal_per_mol": 103.7}
{"bond": "C-H", "radicals_formed": "[CH2]Oc1ccc(S(C)(=O)=O)o1 + hydrogen atom ([H])", "enthalpy_of_homolysis_kcal_per_mol": 99.7}
{"bond": "C-S", "radicals_formed": "COc1cc[c]o1 + C[S](=O)=O", "enthalpy_of_homolysis_kcal_per_mol": 88.4}
{"bond": "C-S", "radicals_formed": "COc1ccc([S](=O)=O)o1 + methyl radical ([CH3])", "enthalpy_of_homolysis_kcal_per_mol": 72.9}
{"bond": "C-O", "radicals_formed": "methyl radical ([CH3]) + CS(=O)(=O)c1ccc([O])o1", "enthalpy_of_homolysis_kcal_per_mol": 48.4}

## COc1ccc(S)o1

{"bond": "C-H", "radicals_formed": "COc1[c]cc(S)o1 + hydrogen atom ([H])", "enthalpy_of_homolysis_kcal_per_mol": 120.7}
{"bond": "C-H", "radicals_formed": "COc1c[c]c(S)o1 + hydrogen atom ([H])", "enthalpy_of_homolysis_kcal_per_mol": 119.9}
{"bond": "C-O", "radicals_formed": "methoxy radical (C[O]) + Sc1cc[c]o1", "enthalpy_of_homolysis_kcal_per_mol": 109.0}
{"bond": "C-H", "radicals_formed": "[CH2]Oc1ccc(S)o1 + hydrogen atom ([H])", "enthalpy_of_homolysis_kcal_per_mol": 99.2}
{"bond": "C-S", "radicals_formed": "COc1cc[c]o1 + sulfanyl radical ([SH])", "enthalpy_of_homolysis_kcal_per_mol": 96.1}
{"bond": "S-H", "radicals_formed": "COc1ccc([S])o1 + hydrogen atom ([H])", "enthalpy_of_homolysis_kcal_per_mol": 69.0}
{"bond": "C-O", "radicals_formed": "methyl radical ([CH3]) + [O]c1ccc(S)o1", "enthalpy_of_homolysis_kcal_per_mol": 43.4}

## COc1ccc(SC)o1

{"bond": "C-H", "radicals_formed": "COc1[c]cc(SC)o1 + hydrogen atom ([H])", "enthalpy_of_homolysis_kcal_per_mol": 120.5}
{"bond": "C-H", "radicals_formed": "COc1c[c]c(SC)o1 + hydrogen atom ([H])", "enthalpy_of_homolysis_kcal_per_mol": 119.8}
{"bond": "C-O", "radicals_formed": "methoxy radical (C[O]) + CSc1cc[c]o1", "enthalpy_of_homolysis_kcal_per_mol": 108.7}
{"bond": "C-H", "radicals_formed": "[CH2]Oc1ccc(SC)o1 + hydrogen atom ([H])", "enthalpy_of_homolysis_kcal_per_mol": 99.1}
{"bond": "C-H", "radicals_formed": "[CH2]Sc1ccc(OC)o1 + hydrogen atom ([H])", "enthalpy_of_homolysis_kcal_per_mol": 95.8}
{"bond": "C-S", "radicals_formed": "COc1cc[c]o1 + C[S]", "enthalpy_of_homolysis_kcal_per_mol": 95.1}
{"bond": "C-S", "radicals_formed": "COc1ccc([S])o1 + methyl radical ([CH3])", "enthalpy_of_homolysis_kcal_per_mol": 56.3}
{"bond": "C-O", "radicals_formed": "methyl radical ([CH3]) + CSc1ccc([O])o1", "enthalpy_of_homolysis_kcal_per_mol": 42.2}